# Acidities, computed (isolated molecules, 298.15 K, ±0.5 kcal/mol)

## C#Cc1cc(C(C)C)[nH]n1

| ion formed | atom | deprotonation enthalpy (kcal/mol) |
| --- | --- | --- |
| C#Cc1cc(C(C)C)[n-]n1 | N | 344.9 |
| [C-]#Cc1cc(C(C)C)[nH]n1 | C | 375.5 |

## CC(=O)C1CCCC(C(C)=O)N1

| ion formed | atom | deprotonation enthalpy (kcal/mol) |
| --- | --- | --- |
| [CH2-]C(=O)C1CCCC(C(C)=O)N1 | C | 357.0 |
| CC(=O)[C-]1CCCC(C(C)=O)N1 | C | 357.9 |
| CC(=O)C1CCCC(C(C)=O)[N-]1 | N | 367.9 |

## CCC=NC(=O)CNC(C)=O

| ion formed | atom | deprotonation enthalpy (kcal/mol) |
| --- | --- | --- |
| CCC=NC(=O)[CH-]NC(C)=O | C | 349.0 |
| CCC=NC(=O)C[N-]C(C)=O | N | 354.5 |
| [CH2-]C(=O)NCC(=O)N=CCC | C | 367.3 |

## NC(=O)C1C(=O)OCC1CCl

| ion formed | atom | deprotonation enthalpy (kcal/mol) |
| --- | --- | --- |
| NC(=O)[C-]1C(=O)OCC1CCl | C | 334.0 |
| [NH-]C(=O)C1C(=O)OCC1CCl | N | 350.8 |

## COC(=O)CC(=O)c1cccc(C(=O)O)c1

| ion formed | atom | deprotonation enthalpy (kcal/mol) |
| --- | --- | --- |
| COC(=O)CC(=O)c1cccc(C(=O)[O-])c1 | O | 331.1 |
| COC(=O)[CH-]C(=O)c1cccc(C(=O)O)c1 | C | 337.4 |